**Conformers, computed (isolated molecules, atoms numbered as in the SMILES, hydrogens last, ±0.004 eV)**

CN(Cc1nnn[nH]1)C(=O)N(C)[C@@H]1NCN[C@@H]2N[C@@H](P(C)C)S[C@H]21

| conformer | shape | ΔE (eV) |
| --- | --- | --- |
| 1 | C1-N2-C3-C4 131°; N2-C3-C4-N5 -112°; C1-N2-C9-O10 152°; N2-C9-N11-C12 -47°; C9-N11-C13-N14 70°; N11 on C13 equatorial; N18 on C17 equatorial; S23 on C24 equatorial; hydrogen bond N8-H···O10 2.08 Å; hydrogen bond N14-H···O10 2.27 Å | 0.000 |
| 2 | C1-N2-C3-C4 -69°; N2-C3-C4-N5 113°; C1-N2-C9-O10 134°; N2-C9-N11-C12 -21°; C9-N11-C13-N14 -102°; N11 on C13 equatorial; N18 on C17 equatorial; S23 on C24 equatorial; hydrogen bond N8-H···O10 2.04 Å | 0.045 |
| 3 | C1-N2-C3-C4 154°; N2-C3-C4-N5 -115°; C1-N2-C9-O10 126°; N2-C9-N11-C12 -16°; C9-N11-C13-N14 -143°; N11 on C13 equatorial; N18 on C17 equatorial; S23 on C24 equatorial; hydrogen bond N8-H···O10 2.01 Å | 0.087 |
| 4 | C1-N2-C3-C4 83°; N2-C3-C4-N5 -110°; C1-N2-C9-O10 -155°; N2-C9-N11-C12 62°; C9-N11-C13-N14 -162°; N11 on C13 equatorial; N18 on C17 equatorial; S23 on C24 equatorial; hydrogen bond N8-H···O10 2.08 Å | 0.105 |
| 5 | C1-N2-C3-C4 84°; N2-C3-C4-N5 -168°; C1-N2-C9-O10 5°; N2-C9-N11-C12 21°; C9-N11-C13-N14 55°; N11 on C13 equatorial; N18 on C17 equatorial; S23 on C24 equatorial; hydrogen bond N14-H···O10 2.15 Å | 0.209 |

CC(=O)OC/N=C/c1ccc(C)cc1

| conformer | shape | ΔE (eV) |
| --- | --- | --- |
| 1 | C1-C2-O4-C5 -175°; C2-O4-C5-N6 79°; O4-C5-N6-C7 -121°; N6-C7-C8-C9 1° | 0.000 |
| 2 | C1-C2-O4-C5 -176°; C2-O4-C5-N6 80°; O4-C5-N6-C7 -120°; N6-C7-C8-C9 2° | 0.001 |
| 3 | C1-C2-O4-C5 177°; C2-O4-C5-N6 -80°; O4-C5-N6-C7 121°; N6-C7-C8-C9 -1° | 0.002 |
| 4 | C1-C2-O4-C5 -178°; C2-O4-C5-N6 79°; O4-C5-N6-C7 -121°; N6-C7-C8-C9 3° | 0.003 |
| 5 | C1-C2-O4-C5 -173°; C2-O4-C5-N6 87°; O4-C5-N6-C7 135°; N6-C7-C8-C9 -180° | 0.049 |

CC(=O)OC/N=C\c1ccc(C)cc1

| conformer | shape | ΔE (eV) |
| --- | --- | --- |
| 1 | C1-C2-O4-C5 175°; C2-O4-C5-N6 -77°; O4-C5-N6-C7 155°; N6-C7-C8-C9 -148° | 0.000 |
| 2 | C1-C2-O4-C5 -177°; C2-O4-C5-N6 78°; O4-C5-N6-C7 -154°; N6-C7-C8-C9 -34° | 0.000 |
| 3 | C1-C2-O4-C5 174°; C2-O4-C5-N6 -87°; O4-C5-N6-C7 -153°; N6-C7-C8-C9 -32° | 0.007 |
| 4 | C1-C2-O4-C5 180°; C2-O4-C5-N6 174°; O4-C5-N6-C7 159°; N6-C7-C8-C9 -155° | 0.014 |
| 5 | C1-C2-O4-C5 180°; C2-O4-C5-N6 -176°; O4-C5-N6-C7 -165°; N6-C7-C8-C9 161° | 0.014 |

C[C@@H]1OCN[C@@H]2CCN[C@H]12

| conformer | shape | ΔE (eV) |
| --- | --- | --- |
| 1 | C1 on C2 equatorial; C7 on C6 equatorial; N9 on C10 axial | 0.000 |
| 2 | C1 on C2 equatorial; C7 on C6 equatorial; N9 on C10 axial | 0.129 |
| 3 | differs in other angles | 0.235 |
| 4 | differs in other angles | 0.312 |

C[C@@H]1OCN[C@H]2CCN[C@H]21

| conformer | shape | ΔE (eV) |
| --- | --- | --- |
| 1 | C1 on C2 equatorial; C7 on C6 axial; N9 on C10 equatorial | 0.000 |
| 2 | C1 on C2 axial; C7 on C6 equatorial; N9 on C10 axial | 0.071 |
| 3 | differs in other angles | 0.129 |
| 4 | differs in other angles | 0.206 |

NC(=O)[C@@H]1CC[C@@H](CCO)[C@H]1Cc1ccc(C=O)nc1

| conformer | shape | ΔE (eV) |
| --- | --- | --- |
| 1 | H21-N1-C2-O3 6°; N1-C2-C4-C5 -125°; C6-C7-C8-C9 -61°; C7-C8-C9-O10 -59°; C8-C9-O10-H33 -179° | 0.000 |
| 2 | H21-N1-C2-O3 4°; N1-C2-C4-C5 -139°; C6-C7-C8-C9 -173°; C7-C8-C9-O10 -178°; C8-C9-O10-H33 -175° | 0.006 |
| 3 | H21-N1-C2-O3 7°; N1-C2-C4-C5 -123°; C6-C7-C8-C9 -64°; C7-C8-C9-O10 -179°; C8-C9-O10-H33 61° | 0.012 |
| 4 | H21-N1-C2-O3 172°; N1-C2-C4-C5 -145°; C6-C7-C8-C9 -174°; C7-C8-C9-O10 -177°; C8-C9-O10-H33 -63° | 0.022 |
| 5 | H21-N1-C2-O3 10°; N1-C2-C4-C5 -114°; C6-C7-C8-C9 47°; C7-C8-C9-O10 69°; C8-C9-O10-H33 174° | 0.071 |